Calculated effects of one substituent (isolated molecules, 298.15 K, ±2 kJ/mol):

Bond dissociation enthalpy:

substituent: molecule, product, bond dissociation enthalpy (kJ/mol)
dimethylphosphino: CP(C)C1=CCC1, CP(C)C1=[C]CC1 + [H], 465
H: C1=CCC1, [C]1=CCC1 + [H], 467
vinyl: C=CC1=CCC1, C=CC1=[C]CC1 + [H], 467
4-chlorophenyl: Clc1ccc(C2=CCC2)cc1, Clc1ccc(C2=[C]CC2)cc1 + [H], 467
ethynyl: C#CC1=CCC1, C#CC1=[C]CC1 + [H], 470
methylsulfinyl: CS(=O)C1=CCC1, CS(=O)C1=[C]CC1 + [H], 474
phenoxy: C1=C(Oc2ccccc2)CC1, [C]1=C(Oc2ccccc2)CC1 + [H], 475
nitro: O=[N+]([O-])C1=CCC1, O=[N+]([O-])C1=[C]CC1 + [H], 483

Exchange of chlorine for hydroxyl with O:

substituent: molecule, product, reaction enthalpy (kJ/mol)
methoxycarbonyl: COC(=O)CC(Cl)C1CCC1, COC(=O)CC(O)C1CCC1 + Cl, 13
carboxy: O=C(O)CC(Cl)C1CCC1, O=C(O)CC(O)C1CCC1 + Cl, 16
4-methylphenyl: Cc1ccc(CC(Cl)C2CCC2)cc1, Cc1ccc(CC(O)C2CCC2)cc1 + Cl, 20
4-nitrophenyl: O=[N+]([O-])c1ccc(CC(Cl)C2CCC2)cc1, O=[N+]([O-])c1ccc(CC(O)C2CCC2)cc1 + Cl, 21
trimethylsilyl: C[Si](C)(C)CC(Cl)C1CCC1, C[Si](C)(C)CC(O)C1CCC1 + Cl, 24
H: CC(Cl)C1CCC1, CC(O)C1CCC1 + Cl, 25

Proton affinity:

substituent: molecule, product, proton affinity (kJ/mol)
trifluoromethyl: O=C(CC(F)(F)F)Oc1ccccc1, [OH+]=C(CC(F)(F)F)Oc1ccccc1, 804
methylsulfonyl: CS(=O)(=O)CC(=O)Oc1ccccc1, CS(=O)(=O)CC(=[OH+])Oc1ccccc1, 837
methylthio: CSCC(=O)Oc1ccccc1, CSCC(=[OH+])Oc1ccccc1, 844
methoxy: COCC(=O)Oc1ccccc1, COCC(=[OH+])Oc1ccccc1, 857
2-thienyl: O=C(Cc1cccs1)Oc1ccccc1, [OH+]=C(Cc1cccs1)Oc1ccccc1, 857
oxiranyl: O=C(CC1CO1)Oc1ccccc1, [OH+]=C(CC1CO1)Oc1ccccc1, 873
methoxymethyl: COCCC(=O)Oc1ccccc1, COCCC(=[OH+])Oc1ccccc1, 889
2-hydroxyethyl: O=C(CCCO)Oc1ccccc1, OCCCC(=[OH+])Oc1ccccc1, 901